**Conformers (calculated, isolated molecules, atoms numbered as in the SMILES, hydrogens last, ±0.1 kcal/mol)**

**C[Si](C)(C)/C=C/C(=O)OCCF**

{"conformer": "1", "shape": "C1-Si2-C5-C6 121°; C5-C6-C7-O8 0°; C6-C7-O9-C10 179°; C7-O9-C10-C11 -81°; O9-C10-C11-F12 -67°", "delta_e_kcal_per_mol": 0.00}
{"conformer": "2", "shape": "C1-Si2-C5-C6 -120°; C5-C6-C7-O8 0°; C6-C7-O9-C10 -179°; C7-O9-C10-C11 180°; O9-C10-C11-F12 -69°", "delta_e_kcal_per_mol": 0.27}
{"conformer": "3", "shape": "C1-Si2-C5-C6 -121°; C5-C6-C7-O8 178°; C6-C7-O9-C10 -180°; C7-O9-C10-C11 -81°; O9-C10-C11-F12 -67°", "delta_e_kcal_per_mol": 0.52}
{"conformer": "4", "shape": "C1-Si2-C5-C6 122°; C5-C6-C7-O8 0°; C6-C7-O9-C10 -179°; C7-O9-C10-C11 -84°; O9-C10-C11-F12 -174°", "delta_e_kcal_per_mol": 0.96}
{"conformer": "5", "shape": "C1-Si2-C5-C6 177°; C5-C6-C7-O8 -177°; C6-C7-O9-C10 -179°; C7-O9-C10-C11 81°; O9-C10-C11-F12 66°", "delta_e_kcal_per_mol": 1.67}

**C[Si](C)(C)/C=C/C(=O)OCOC(F)(F)F**

{"conformer": "1", "shape": "C1-Si2-C5-C6 -122°; C5-C6-C7-O8 -1°; C6-C7-O9-C10 178°; C7-O9-C10-O11 -83°; O9-C10-O11-C12 -88°", "delta_e_kcal_per_mol": 0.00}
{"conformer": "2", "shape": "C1-Si2-C5-C6 -121°; C5-C6-C7-O8 -1°; C6-C7-O9-C10 -177°; C7-O9-C10-O11 83°; O9-C10-O11-C12 88°", "delta_e_kcal_per_mol": 0.00}
{"conformer": "3", "shape": "C1-Si2-C5-C6 122°; C5-C6-C7-O8 0°; C6-C7-O9-C10 180°; C7-O9-C10-O11 179°; O9-C10-O11-C12 92°", "delta_e_kcal_per_mol": 1.11}
{"conformer": "4", "shape": "C1-Si2-C5-C6 -1°; C5-C6-C7-O8 -1°; C6-C7-O9-C10 -176°; C7-O9-C10-O11 84°; O9-C10-O11-C12 -162°", "delta_e_kcal_per_mol": 1.34}
{"conformer": "5", "shape": "C1-Si2-C5-C6 118°; C5-C6-C7-O8 -180°; C6-C7-O9-C10 -178°; C7-O9-C10-O11 178°; O9-C10-O11-C12 -90°", "delta_e_kcal_per_mol": 1.44}

**C[Si](C)(C)/C=C/C(=O)OCS(C)(=O)=O**

{"conformer": "1", "shape": "C1-Si2-C5-C6 121°; C5-C6-C7-O8 1°; C6-C7-O9-C10 179°; C7-O9-C10-S11 97°; O9-C10-S11-C12 -66°", "delta_e_kcal_per_mol": 0.00}
{"conformer": "2", "shape": "C1-Si2-C5-C6 124°; C5-C6-C7-O8 1°; C6-C7-O9-C10 -178°; C7-O9-C10-S11 -95°; O9-C10-S11-C12 70°", "delta_e_kcal_per_mol": 0.02}
{"conformer": "3", "shape": "C1-Si2-C5-C6 -1°; C5-C6-C7-O8 175°; C6-C7-O9-C10 180°; C7-O9-C10-S11 -97°; O9-C10-S11-C12 68°", "delta_e_kcal_per_mol": 0.36}
{"conformer": "4", "shape": "C1-Si2-C5-C6 -119°; C5-C6-C7-O8 174°; C6-C7-O9-C10 179°; C7-O9-C10-S11 -97°; O9-C10-S11-C12 67°", "delta_e_kcal_per_mol": 0.36}

**C[Si](C)(C)/C=C\C(=O)OCS(C)(=O)=O**

{"conformer": "1", "shape": "C1-Si2-C5-C6 -175°; C5-C6-C7-O8 -6°; C6-C7-O9-C10 180°; C7-O9-C10-S11 96°; O9-C10-S11-C12 -67°", "delta_e_kcal_per_mol": 0.00}
{"conformer": "2", "shape": "C1-Si2-C5-C6 -65°; C5-C6-C7-O8 2°; C6-C7-O9-C10 -179°; C7-O9-C10-S11 -97°; O9-C10-S11-C12 66°", "delta_e_kcal_per_mol": 0.00}
{"conformer": "3", "shape": "C1-Si2-C5-C6 176°; C5-C6-C7-O8 7°; C6-C7-O9-C10 174°; C7-O9-C10-S11 -98°; O9-C10-S11-C12 -63°", "delta_e_kcal_per_mol": 0.48}
{"conformer": "4", "shape": "C1-Si2-C5-C6 62°; C5-C6-C7-O8 3°; C6-C7-O9-C10 175°; C7-O9-C10-S11 -100°; O9-C10-S11-C12 -63°", "delta_e_kcal_per_mol": 0.50}
{"conformer": "5", "shape": "C1-Si2-C5-C6 -70°; C5-C6-C7-O8 13°; C6-C7-O9-C10 173°; C7-O9-C10-S11 -95°; O9-C10-S11-C12 -64°", "delta_e_kcal_per_mol": 0.50}

**C[Si](C)(C)/C=C/C(=O)OCc1ccc(Cl)cc1**

{"conformer": "1", "shape": "C1-Si2-C5-C6 -119°; C5-C6-C7-O8 1°; C6-C7-O9-C10 -178°; C7-O9-C10-C11 86°; O9-C10-C11-C12 -93°", "delta_e_kcal_per_mol": 0.00}
{"conformer": "2", "shape": "C1-Si2-C5-C6 -124°; C5-C6-C7-O8 -2°; C6-C7-O9-C10 -179°; C7-O9-C10-C11 84°; O9-C10-C11-C12 -98°", "delta_e_kcal_per_mol": 0.02}
{"conformer": "3", "shape": "C1-Si2-C5-C6 125°; C5-C6-C7-O8 4°; C6-C7-O9-C10 177°; C7-O9-C10-C11 -83°; O9-C10-C11-C12 99°", "delta_e_kcal_per_mol": 0.04}
{"conformer": "4", "shape": "C1-Si2-C5-C6 -124°; C5-C6-C7-O8 179°; C6-C7-O9-C10 -178°; C7-O9-C10-C11 84°; O9-C10-C11-C12 -99°", "delta_e_kcal_per_mol": 0.58}
{"conformer": "5", "shape": "C1-Si2-C5-C6 124°; C5-C6-C7-O8 2°; C6-C7-O9-C10 179°; C7-O9-C10-C11 -176°; O9-C10-C11-C12 -106°", "delta_e_kcal_per_mol": 0.81}

**C[Si](C)(C)/C=C\C(=O)OCc1ccc(Cl)cc1**

{"conformer": "1", "shape": "C1-Si2-C5-C6 -61°; C5-C6-C7-O8 -5°; C6-C7-O9-C10 -178°; C7-O9-C10-C11 81°; O9-C10-C11-C12 -101°", "delta_e_kcal_per_mol": 0.00}
{"conformer": "2", "shape": "C1-Si2-C5-C6 -70°; C5-C6-C7-O8 11°; C6-C7-O9-C10 176°; C7-O9-C10-C11 -79°; O9-C10-C11-C12 -76°", "delta_e_kcal_per_mol": 0.05}
{"conformer": "3", "shape": "C1-Si2-C5-C6 -62°; C5-C6-C7-O8 -3°; C6-C7-O9-C10 -176°; C7-O9-C10-C11 84°; O9-C10-C11-C12 -99°", "delta_e_kcal_per_mol": 0.05}
{"conformer": "4", "shape": "C1-Si2-C5-C6 178°; C5-C6-C7-O8 3°; C6-C7-O9-C10 -180°; C7-O9-C10-C11 86°; O9-C10-C11-C12 84°", "delta_e_kcal_per_mol": 0.09}
{"conformer": "5", "shape": "C1-Si2-C5-C6 -64°; C5-C6-C7-O8 1°; C6-C7-O9-C10 180°; C7-O9-C10-C11 -179°; O9-C10-C11-C12 -90°", "delta_e_kcal_per_mol": 0.88}